Reaction thermochemistry (computed, isolated molecules, 298.15 K, ±0.02 eV)

reaction: type, heat of reaction (eV), Gibbs energy of reaction (eV)
CPCCO + C (methane) ⇌ CCO (ethanol) + CPC: exchange of groups with methane, 0.081, -0.009
CPCCO + ClCl (chlorine) ⇌ CPC(Cl)CO + Cl (hydrogen chloride): chlorination of a saturated carbon, -1.315, -1.279
CC(S)CC[N+](=O)[O-] + C (methane) ⇌ CC(C)S + CC[N+](=O)[O-]: exchange of groups with methane, 0.146, 0.024
CC(S)CC[N+](=O)[O-] + 3 [H][H] (hydrogen) ⇌ CC(S)CCN + 2 O (water): reduction of the nitro group with hydrogen, -4.429, -4.305
FCN=C=S + ClCl (chlorine) ⇌ FC(Cl)N=C=S + Cl (hydrogen chloride): chlorination of a saturated carbon, -1.218, -1.172
CC(C)(C)CC(=O)F + ClCl (chlorine) ⇌ CC(C)(CCl)CC(=O)F + Cl (hydrogen chloride): chlorination of a saturated carbon, -1.283, -1.250
CC(C)(C)CC(=O)F + ClCl (chlorine) ⇌ CC(C)(C)C(Cl)C(=O)F + Cl (hydrogen chloride): chlorination of a saturated carbon, -1.072, -1.039